Tautomeric equilibria (computed, gas phase, 298.15 K, ±0.02 eV):

| tautomer A | tautomer B | ΔH (A to B) (eV) | ΔG (A to B) (eV) | B at equilibrium (%) |
| --- | --- | --- | --- | --- |
| CC(C)c1cnc(S(C)(=O)=O)cn1 | CC(C)=C1C=NC(S(C)(=O)=O)=CN1 | 0.708 | 0.681 | <1 |
| CC(=O)NC[SiH2]OC(C)=O | C=C(O)O[SiH2]CNC(C)=O | 1.194 | 1.204 | <1 |
| CC(=O)NC[SiH2]OC(C)=O | CC(=O)O[SiH2]CN=C(C)O | 0.632 | 0.649 | <1 |
| CC(=O)NC[SiH2]OC(C)=O | C=C(O)NC[SiH2]OC(C)=O | 1.135 | 1.186 | <1 |
| CC(=O)NC[SiH2]OC(C)=O | C=C(O)O[SiH2]CN=C(C)O | 1.613 | 1.671 | <1 |